Calculated binding of pairs of molecules (gas phase, best geometry found, against the relaxed molecules far apart, ±0.4 kJ/mol)

pair: binding energy (kJ/mol), closest contact
- N#C/C=C/O with ethane (CC): 9, H···H 2.10 Å
- hydroxide ([OH-]) with benzonitrile (N#Cc1ccccc1): 97, O···H 2.02 Å